**Conformers (calculated, isolated molecules, atoms numbered as in the SMILES, hydrogens last, ±0.1 kcal/mol)**

**O/N=C\[C@H]1CS[C@@H](N(Cc2nnn[nH]2)C[C@H]2COSC2)S1**

conformer,shape,energy above the lowest (kcal/mol)
1,H22-O1-N2-C3 178°; N2-C3-C4-C5 91°; S6-C7-N8-C9 56°; C7-N8-C9-C10 163°; N8-C9-C10-N11 166°,0.00
2,H22-O1-N2-C3 175°; N2-C3-C4-C5 -55°; S6-C7-N8-C9 62°; C7-N8-C9-C10 -83°; N8-C9-C10-N11 134°; hydrogen bond N14-H···O18 1.97 Å,2.49
3,H22-O1-N2-C3 175°; N2-C3-C4-C5 169°; S6-C7-N8-C9 -70°; C7-N8-C9-C10 -145°; N8-C9-C10-N11 -143°,2.74
4,H22-O1-N2-C3 179°; N2-C3-C4-C5 122°; S6-C7-N8-C9 54°; C7-N8-C9-C10 71°; N8-C9-C10-N11 -118°,3.29
5,H22-O1-N2-C3 -179°; N2-C3-C4-C5 138°; S6-C7-N8-C9 163°; C7-N8-C9-C10 56°; N8-C9-C10-N11 81°,4.79

**O/N=C/[C@H]1CS[C@H]2NCC[C@H]2[C@H]1O**

conformer,shape,energy above the lowest (kcal/mol)
1,H14-O1-N2-C3 178°; N2-C3-C4-C5 168°; C11-C12-O13-H27 97°; C3 on C4 axial; N8 on C7 equatorial; C10 on C11 axial; O13 on C12 equatorial; hydrogen bond O13-H···N2 2.07 Å,0.00
2,H14-O1-N2-C3 177°; N2-C3-C4-C5 173°; C11-C12-O13-H27 93°; C3 on C4 axial; N8 on C7 equatorial; C10 on C11 axial; O13 on C12 equatorial; hydrogen bond O13-H···N2 2.04 Å,1.19
3,H14-O1-N2-C3 -180°; N2-C3-C4-C5 113°; C11-C12-O13-H27 54°,1.55

**O/N=C/[C@H]1CS[C@H]2NCC[C@@H]2[C@@H]1O**

conformer,shape,energy above the lowest (kcal/mol)
1,H14-O1-N2-C3 178°; N2-C3-C4-C5 135°; C11-C12-O13-H27 170°; C3 on C4 axial; N8 on C7 equatorial; C10 on C11 equatorial; O13 on C12 axial,0.00
2,H14-O1-N2-C3 -178°; N2-C3-C4-C5 -147°; C11-C12-O13-H27 166°; C3 on C4 axial; N8 on C7 equatorial; C10 on C11 equatorial; O13 on C12 axial,0.54
3,H14-O1-N2-C3 179°; N2-C3-C4-C5 132°; C11-C12-O13-H27 69°; C3 on C4 axial; N8 on C7 equatorial; C10 on C11 equatorial; O13 on C12 axial,0.60
4,H14-O1-N2-C3 -180°; N2-C3-C4-C5 -143°; C11-C12-O13-H27 67°; C3 on C4 axial; N8 on C7 equatorial; C10 on C11 equatorial; O13 on C12 axial,1.08
5,H14-O1-N2-C3 -179°; N2-C3-C4-C5 -143°; C11-C12-O13-H27 -52°; C3 on C4 axial; N8 on C7 equatorial; C10 on C11 equatorial; O13 on C12 axial,2.35

**O/N=C/[C@H]1CS[C@@H]2NCC[C@H]2[C@@H]1O**

conformer,shape,energy above the lowest (kcal/mol)
1,H14-O1-N2-C3 180°; N2-C3-C4-C5 -124°; C11-C12-O13-H27 175°; C3 on C4 equatorial; N8 on C7 equatorial; C10 on C11 equatorial; O13 on C12 equatorial; hydrogen bond O13-H···N2 2.13 Å,0.00
2,H14-O1-N2-C3 178°; N2-C3-C4-C5 144°; C11-C12-O13-H27 -159°; C3 on C4 equatorial; N8 on C7 equatorial; C10 on C11 equatorial; O13 on C12 equatorial,1.45
3,H14-O1-N2-C3 -180°; N2-C3-C4-C5 -1°; C11-C12-O13-H27 58°; C3 on C4 equatorial; N8 on C7 equatorial; C10 on C11 equatorial; O13 on C12 equatorial,1.94